Relaxed molecules: calculated positions (Å); atoms in the order of the SMILES, hydrogens last

COC(=O)C(=O)/C=C/[C@H](O)C(C)(C)C:

Bonds of each atom but hydrogen, with their lengths:
C1: O2 1.44, H15 1.09, H16 1.09, H17 1.08
O2: C1 1.44, C3 1.33
C3: O2 1.33, O4 1.20, C5 1.54
O4: C3 1.20
C5: C3 1.54, O6 1.21, C7 1.47
O6: C5 1.21
C7: C5 1.47, C8 1.34, H18 1.08
C8: C7 1.34, C9 1.49, H19 1.08
C9: C8 1.49, O10 1.42, C11 1.54, H20 1.09
O10: C9 1.42, H21 0.96
C11: C9 1.54, C12 1.52, C13 1.53, C14 1.52
C12: C11 1.52, H22 1.09, H23 1.09, H24 1.09
C13: C11 1.53, H25 1.09, H26 1.09, H27 1.09
C14: C11 1.52, H28 1.09, H29 1.10, H30 1.09

Double bonds: C3=O4, C5=O6, C7=C8

C9 [C@H]: H20, O10, C11 anticlockwise seen from C8
C7=C8 E: C5 and C9 on opposite sides

atom  x (Å)  y (Å)  z (Å)
C1    4.73   1.09   -3.12
O2    3.41   1.47   -2.69
C3    3.03   0.89   -1.55
O4    3.69   0.12   -0.91
C5    1.62   1.34   -1.13
O6    1.07   2.26   -1.70
C7    1.04   0.57   -0.02
C8    -0.20  0.85   0.41
C9    -0.90  0.15   1.53
O10   -0.03  -0.70  2.26
C11   -2.09  -0.71  1.05
C12   -3.07  0.17   0.29
C13   -1.60  -1.84  0.14
C14   -2.78  -1.30  2.27
H15   4.77   0.01   -3.27
H16   5.47   1.38   -2.38
H17   4.88   1.61   -4.06
H18   1.63   -0.22  0.41
H19   -0.73  1.66   -0.08
H20   -1.31  0.92   2.19
H21   0.70   -0.17  2.59
H22   -3.97  -0.40  0.05
H23   -3.38  1.03   0.89
H24   -2.66  0.54   -0.65
H25   -2.44  -2.46  -0.16
H26   -0.88  -2.47  0.66
H27   -1.13  -1.45  -0.76
H28   -2.10  -1.93  2.84
H29   -3.14  -0.50  2.93
H30   -3.64  -1.89  1.96

CP(C)[C@H]1CC[C@@H](CF)C1=O:

Bonds of each atom but hydrogen, with their lengths:
C1: P2 1.84, H12 1.10, H13 1.08, H14 1.08
P2: C1 1.84, C3 1.83, C4 1.87
C3: P2 1.83, H15 1.09, H16 1.09, H17 1.09
C4: P2 1.87, C5 1.54, C10 1.52, H18 1.09
C5: C4 1.54, C6 1.54, H19 1.09, H20 1.08
C6: C5 1.54, C7 1.52, H21 1.08, H22 1.09
C7: C6 1.52, C8 1.51, C10 1.53, H23 1.09
C8: C7 1.51, F9 1.38, H24 1.09, H25 1.09
F9: C8 1.38
C10: C4 1.52, C7 1.53, O11 1.21
O11: C10 1.21

Double bond: C10=O11

C7 [C@@H]: H23, C8, C10 clockwise seen from C6

atom  x (Å)  y (Å)  z (Å)
C1    -1.80  -2.11  -0.53
P2    -0.27  -1.59  0.34
C3    -0.72  -2.10  2.04
C4    -0.62  0.24   0.51
C5    0.48   0.94   1.33
C6    1.58   1.25   0.30
C7    0.81   1.66   -0.95
C8    1.51   1.44   -2.27
F9    2.61   2.27   -2.35
C10   -0.50  0.87   -0.87
O11   -1.30  0.77   -1.77
H12   -2.70  -1.77  0.00
H13   -1.82  -3.19  -0.59
H14   -1.81  -1.70  -1.53
H15   -1.70  -1.72  2.34
H16   -0.73  -3.19  2.08
H17   0.03   -1.76  2.75
H18   -1.63  0.37   0.89
H19   0.85   0.33   2.15
H20   0.09   1.86   1.75
H21   2.27   2.01   0.64
H22   2.15   0.34   0.09
H23   0.52   2.71   -0.88
H24   0.85   1.67   -3.10
H25   1.86   0.41   -2.35

O=C1[C@H](Br)CC[C@H]1c1cccs1:

Bonds of each atom but hydrogen, with their lengths:
O1: C2 1.20
C2: O1 1.20, C3 1.54, C7 1.53
C3: C2 1.54, Br4 1.95, C5 1.52, H13 1.08
Br4: C3 1.95
C5: C3 1.52, C6 1.53, H14 1.09, H15 1.08
C6: C5 1.53, C7 1.53, H16 1.10, H17 1.09
C7: C2 1.53, C6 1.53, C8 1.51, H18 1.09
C8: C7 1.51, C9 1.37, S12 1.72
C9: C8 1.37, C10 1.42, H19 1.08
C10: C9 1.42, C11 1.37, H20 1.08
C11: C10 1.37, S12 1.70, H21 1.08
S12: C8 1.72, C11 1.70

Double bond: O1=C2
Aromatic bonds: C8:C9, C8:S12, C9:C10, C10:C11, C11:S12

C3 [C@H]: H13, Br4, C5 anticlockwise seen from C2

atom  x (Å)  y (Å)  z (Å)
O1    -0.18  -1.92  -1.74
C2    -0.06  -1.57  -0.60
C3    1.02   -2.07  0.37
Br4   0.47   -3.86  0.92
C5    0.95   -1.10  1.54
C6    -0.53  -0.71  1.60
C7    -0.92  -0.53  0.13
C8    -0.58  0.83   -0.42
C9    -0.28  1.17   -1.71
C10   -0.06  2.56   -1.89
C11   -0.20  3.26   -0.72
S12   -0.59  2.23   0.58
H13   1.98   -2.19  -0.11
H14   1.55   -0.22  1.29
H15   1.33   -1.53  2.46
H16   -1.11  -1.53  2.04
H17   -0.70  0.18   2.20
H18   -1.97  -0.75  -0.05
H19   -0.23  0.44   -2.51
H20   0.19   3.02   -2.83
H21   -0.08  4.32   -0.56

C=C/C=C(\C=O)OC:

Bonds of each atom but hydrogen, with their lengths:
C1: C2 1.34, H9 1.08, H10 1.09
C2: C1 1.34, C3 1.45, H11 1.07
C3: C2 1.45, C4 1.35, H12 1.09
C4: C3 1.35, C5 1.48, O7 1.37
C5: C4 1.48, O6 1.21, H13 1.10
O6: C5 1.21
O7: C4 1.37, C8 1.42
C8: O7 1.42, H14 1.08, H15 1.09, H16 1.09

Double bonds: C1=C2, C3=C4, C5=O6

C3=C4 E: C2 and O7 on opposite sides

atom  x (Å)  y (Å)  z (Å)
C1    2.64   0.36   1.05
C2    1.42   -0.19  1.10
C3    0.42   0.11   0.10
C4    -0.83  -0.39  0.06
C5    -1.44  -1.34  1.02
O6    -0.89  -1.81  1.99
O7    -1.77  -0.10  -0.89
C8    -1.38  0.79   -1.92
H9    3.39   0.14   1.80
H10   2.92   1.05   0.26
H11   1.16   -0.87  1.89
H12   0.73   0.80   -0.68
H13   -2.48  -1.59  0.77
H14   -2.24  0.89   -2.57
H15   -1.11  1.76   -1.51
H16   -0.54  0.39   -2.49

O=CC[C@H](CC(=O)O)C1CCC1:

Bonds of each atom but hydrogen, with their lengths:
O1: C2 1.20
C2: O1 1.20, C3 1.51, H13 1.10
C3: C2 1.51, C4 1.53, H14 1.10, H15 1.09
C4: C3 1.53, C5 1.53, C9 1.52, H16 1.09
C5: C4 1.53, C6 1.51, H17 1.08, H18 1.09
C6: C5 1.51, O7 1.20, O8 1.34
O7: C6 1.20
O8: C6 1.34, H19 0.96
C9: C4 1.52, C10 1.54, C12 1.54, H20 1.09
C10: C9 1.54, C11 1.54, H21 1.09, H22 1.09
C11: C10 1.54, C12 1.55, H23 1.09, H24 1.08
C12: C9 1.54, C11 1.55, H25 1.09, H26 1.08

Double bonds: O1=C2, C6=O7

C4 [C@H]: H16, C5, C9 anticlockwise seen from C3

atom  x (Å)  y (Å)  z (Å)
O1    -2.22  1.76   1.32
C2    -1.24  1.57   1.99
C3    -0.01  0.84   1.50
C4    -0.22  0.02   0.23
C5    -0.79  -1.37  0.53
C6    -2.08  -1.29  1.31
O7    -2.15  -1.22  2.51
O8    -3.16  -1.26  0.51
C9    1.09   -0.13  -0.53
C10   1.05   -0.76  -1.94
C11   2.12   0.26   -2.37
C12   1.73   1.13   -1.15
H13   -1.17  1.96   3.02
H14   0.74   1.62   1.33
H15   0.37   0.23   2.32
H16   -0.92  0.56   -0.40
H17   -0.96  -1.90  -0.40
H18   -0.08  -1.93  1.14
H19   -3.92  -1.11  1.08
H20   1.82   -0.65  0.09
H21   0.09   -0.55  -2.42
H22   1.28   -1.82  -2.04
H23   2.03   0.71   -3.36
H24   3.12   -0.14  -2.26
H25   0.96   1.86   -1.42
H26   2.52   1.63   -0.61

CSc1ccc(C2CCC2)[nH]1:

Bonds of each atom but hydrogen, with their lengths:
C1: S2 1.81, H12 1.09, H13 1.08, H14 1.09
S2: C1 1.81, C3 1.74
C3: S2 1.74, C4 1.38, N11 1.38
C4: C3 1.38, C5 1.42, H15 1.08
C5: C4 1.42, C6 1.39, H16 1.07
C6: C5 1.39, C7 1.48, N11 1.37
C7: C6 1.48, C8 1.55, C10 1.55, H17 1.09
C8: C7 1.55, C9 1.54, H18 1.09, H19 1.09
C9: C8 1.54, C10 1.55, H20 1.09, H21 1.09
C10: C7 1.55, C9 1.55, H22 1.09, H23 1.08
N11: C3 1.38, C6 1.37, H24 1.00

Aromatic bonds: C3:C4, C3:N11, C4:C5, C5:C6, C6:N11

atom  x (Å)  y (Å)  z (Å)
C1    1.07   3.57   -1.77
S2    -0.39  3.45   -0.71
C3    0.03   2.08   0.28
C4    0.70   2.00   1.48
C5    0.76   0.63   1.84
C6    0.12   -0.10  0.85
C7    -0.13  -1.55  0.73
C8    0.23   -2.30  -0.58
C9    -1.01  -3.19  -0.36
C10   -1.58  -2.08  0.56
N11   -0.31  0.80   -0.09
H12   0.90   4.41   -2.44
H13   1.20   2.67   -2.36
H14   1.96   3.75   -1.17
H15   1.09   2.84   2.03
H16   1.21   0.21   2.72
H17   0.34   -2.05  1.58
H18   0.10   -1.65  -1.45
H19   1.21   -2.77  -0.64
H20   -1.59  -3.48  -1.23
H21   -0.76  -4.08  0.22
H22   -2.18  -1.37  -0.01
H23   -2.12  -2.37  1.45
H24   -0.84  0.58   -0.91

N#Cc1ccc(-c2ccc(C(F)F)s2)cc1:

Bonds of each atom but hydrogen, with their lengths:
N1: C2 1.16
C2: N1 1.16, C3 1.43
C3: C2 1.43, C4 1.40, C16 1.39
C4: C3 1.40, C5 1.38, H17 1.08
C5: C4 1.38, C6 1.39, H18 1.08
C6: C5 1.39, C7 1.47, C15 1.39
C7: C6 1.47, C8 1.37, S14 1.73
C8: C7 1.37, C9 1.41, H19 1.08
C9: C8 1.41, C10 1.37, H20 1.08
C10: C9 1.37, C11 1.48, S14 1.72
C11: C10 1.48, F12 1.37, F13 1.36, H21 1.08
F12: C11 1.37
F13: C11 1.36
S14: C7 1.73, C10 1.72
C15: C6 1.39, C16 1.39, H22 1.09
C16: C3 1.39, C15 1.39, H23 1.08

Triple bond: N1#C2
Aromatic bonds: C3:C4, C3:C16, C4:C5, C5:C6, C6:C15, C7:C8, C7:S14, C8:C9, C9:C10, C10:S14, C15:C16

atom  x (Å)  y (Å)  z (Å)
N1    4.69   -3.85  -1.15
C2    3.81   -3.13  -0.92
C3    2.73   -2.24  -0.63
C4    2.03   -2.36  0.58
C5    0.98   -1.50  0.85
C6    0.61   -0.51  -0.06
C7    -0.49  0.40   0.27
C8    -0.92  0.80   1.51
C9    -2.00  1.71   1.45
C10   -2.39  1.98   0.17
C11   -3.51  2.86   -0.24
F12   -4.51  2.13   -0.82
F13   -3.11  3.76   -1.18
S14   -1.43  1.14   -0.98
C15   1.31   -0.40  -1.26
C16   2.36   -1.26  -1.55
H17   2.31   -3.13  1.28
H18   0.42   -1.62  1.77
H19   -0.44  0.48   2.42
H20   -2.48  2.14   2.32
H21   -3.93  3.40   0.60
H22   1.05   0.38   -1.97
H23   2.90   -1.17  -2.48

CC#C[C@H]1CC[C@H]1C(C)C:

Bonds of each atom but hydrogen, with their lengths:
C1: C2 1.45, H11 1.09, H12 1.10, H13 1.09
C2: C1 1.45, C3 1.21
C3: C2 1.21, C4 1.46
C4: C3 1.46, C5 1.55, C7 1.56, H14 1.09
C5: C4 1.55, C6 1.54, H15 1.09, H16 1.09
C6: C5 1.54, C7 1.54, H17 1.09, H18 1.09
C7: C4 1.56, C6 1.54, C8 1.52, H19 1.09
C8: C7 1.52, C9 1.52, C10 1.52, H20 1.09
C9: C8 1.52, H21 1.09, H22 1.09, H23 1.09
C10: C8 1.52, H24 1.10, H25 1.09, H26 1.10

Triple bond: C2#C3

atom  x (Å)  y (Å)  z (Å)
C1    1.62   -1.86  2.95
C2    0.58   -1.24  2.15
C3    -0.30  -0.73  1.49
C4    -1.34  -0.09  0.69
C5    -1.71  1.33   1.20
C6    -0.72  1.92   0.18
C7    -0.81  0.60   -0.61
C8    0.42   0.05   -1.31
C9    0.85   1.00   -2.42
C10   0.15   -1.35  -1.85
H11   1.39   -2.91  3.14
H12   1.72   -1.36  3.92
H13   2.58   -1.81  2.44
H14   -2.17  -0.78  0.56
H15   -2.74  1.57   0.95
H16   -1.53  1.53   2.26
H17   -1.00  2.84   -0.33
H18   0.27   2.04   0.61
H19   -1.64  0.65   -1.32
H20   1.22   -0.01  -0.57
H21   0.07   1.08   -3.18
H22   1.05   2.00   -2.04
H23   1.76   0.64   -2.91
H24   1.04   -1.75  -2.35
H25   -0.13  -2.03  -1.05
H26   -0.66  -1.32  -2.59